Reaction enthalpies from bond strengths, calculated (gas phase, 298.15 K, bond dissociation enthalpies in kJ/mol, from a machine-learned potential, ±2 kJ/mol)

CCc1cc(C)on1 + hydrogen chloride (Cl) → Cc1cc(CCCl)no1 + hydrogen ([H][H])
Broken: C-H in CCc1cc(C)on1 426, Cl-H in hydrogen chloride (Cl) 431
Formed: C-Cl in Cc1cc(CCCl)no1 355, H-H in hydrogen ([H][H]) 435
ΔH = 857 - 790 = 67 kJ/mol

CCc1cc(CN)on1 + ammonia (N) → hydrazine (NN) + CCc1cc(C)on1
Broken: N-C in CCc1cc(CN)on1 305, N-H in ammonia (N) 449
Formed: N-N in hydrazine (NN) 274, C-H in CCc1cc(C)on1 377
ΔH = 754 - 651 = 103 kJ/mol